## Vibrations, computed (gas phase, harmonic)

### C(=N/c1nn[nH]n1)/c1ccccc1, C8H7N5

Frequencies (harmonic, cm-1): 31, 52, 74, 138, 190, 301, 330, 408, 454, 488, 567, 594, 621, 662, 695, 708, 726, 766, 800, 863, 881, 936, 984, 995, 1013, 1017, 1026, 1050, 1060, 1109, 1149, 1176, 1177, 1205, 1224, 1258, 1325, 1340, 1360, 1406, 1477, 1495, 1525, 1536, 1629, 1650, 1716, 3114, 3177, 3188, 3198, 3207, 3213, 3664
Zero-point energy: 4.088 eV
Entropy at 298.15 K (vibrations below 60 cm^-1 counted as 60): 418.3 J/(mol K)
Rotational constants (GHz): 1.797, 0.542, 0.468

### COCCCCc1ccc([N+](=O)[O-])cc1, C11H15NO3

Frequencies (harmonic, cm-1): 26, 43, 50, 61, 81, 96, 128, 160, 230, 236, 265, 310, 345, 359, 378, 416, 420, 504, 529, 532, 629, 641, 708, 762, 774, 810, 823, 853, 869, 877, 911, 970, 984, 987, 1001, 1037, 1057, 1090, 1117, 1131, 1135, 1166, 1184, 1188, 1198, 1213, 1236, 1246, 1300, 1315, 1335, 1348, 1370, 1386, 1389, 1405, 1430, 1450, 1480, 1481, 1489, 1499, 1499, 1513, 1528, 1535, 1581, 1648, 1653, 2969, 2996, 3007, 3024, 3042, 3050, 3053, 3067, 3086, 3121, 3138, 3178, 3202, 3233, 3233
Zero-point energy: 6.807 eV
Entropy at 298.15 K (vibrations below 60 cm^-1 counted as 60): 514.4 J/(mol K)
Rotational constants (GHz): 1.203, 0.276, 0.243

### CO[C@]1(NC(C)=O)CCc2nn[nH]c2C1, C9H14N4O2

Frequencies (harmonic, cm-1): 49, 50, 75, 86, 109, 142, 182, 219, 235, 279, 297, 316, 317, 344, 394, 435, 485, 509, 541, 551, 566, 624, 663, 674, 708, 723, 754, 801, 869, 931, 956, 991, 1009, 1017, 1021, 1059, 1065, 1097, 1117, 1145, 1149, 1185, 1196, 1209, 1233, 1244, 1256, 1284, 1298, 1322, 1333, 1370, 1391, 1404, 1409, 1473, 1479, 1484, 1491, 1494, 1501, 1508, 1520, 1527, 1539, 1650, 1745, 3020, 3057, 3058, 3063, 3070, 3090, 3101, 3115, 3117, 3136, 3146, 3157, 3622, 3667
Zero-point energy: 6.542 eV
Entropy at 298.15 K (vibrations below 60 cm^-1 counted as 60): 494.1 J/(mol K)
Rotational constants (GHz): 1.165, 0.393, 0.370

### FC(F)(F)O[C@H]1C[C@H](C(F)(F)F)CS[C@H]1CSc1cnon1, C10H10F6N2O2S2

Frequencies (harmonic, cm-1): 10, 26, 35, 41, 48, 53, 78, 87, 104, 136, 148, 173, 190, 213, 230, 255, 261, 311, 324, 338, 395, 400, 435, 457, 474, 520, 538, 558, 570, 590, 616, 627, 640, 676, 692, 715, 742, 786, 790, 844, 861, 868, 874, 893, 901, 915, 936, 983, 1002, 1009, 1032, 1070, 1087, 1102, 1138, 1150, 1166, 1170, 1188, 1200, 1222, 1227, 1267, 1275, 1281, 1300, 1315, 1319, 1327, 1358, 1364, 1379, 1391, 1423, 1428, 1436, 1476, 1481, 1498, 1571, 3024, 3051, 3053, 3068, 3080, 3084, 3123, 3126, 3142, 3276
Zero-point energy: 5.830 eV
Entropy at 298.15 K (vibrations below 60 cm^-1 counted as 60): 628.9 J/(mol K)
Rotational constants (GHz): 0.458, 0.119, 0.106

### FC(F)(F)O[C@H]1C[C@@H](C(F)(F)F)CS[C@@H]1CSc1cnon1, C10H10F6N2O2S2

Frequencies (harmonic, cm-1): 10, 25, 38, 43, 49, 54, 69, 91, 109, 143, 163, 183, 186, 208, 252, 264, 278, 302, 328, 340, 371, 399, 434, 460, 463, 493, 503, 518, 567, 583, 614, 629, 642, 669, 678, 698, 727, 772, 789, 850, 869, 870, 892, 896, 901, 911, 934, 1000, 1002, 1030, 1042, 1066, 1096, 1131, 1138, 1160, 1166, 1170, 1181, 1189, 1222, 1252, 1269, 1275, 1293, 1295, 1313, 1322, 1333, 1356, 1359, 1376, 1393, 1410, 1425, 1437, 1450, 1477, 1506, 1572, 3052, 3056, 3060, 3065, 3070, 3080, 3123, 3127, 3136, 3275
Zero-point energy: 5.828 eV
Entropy at 298.15 K (vibrations below 60 cm^-1 counted as 60): 628.9 J/(mol K)
Rotational constants (GHz): 0.276, 0.150, 0.116

### COC/C(O)=C\C(=O)CC(F)F, C7H10F2O3

Frequencies (harmonic, cm-1): 19, 30, 69, 80, 91, 150, 173, 181, 235, 258, 266, 371, 386, 428, 477, 530, 563, 592, 614, 648, 758, 836, 871, 906, 972, 1015, 1028, 1052, 1090, 1145, 1158, 1171, 1191, 1233, 1240, 1249, 1277, 1308, 1368, 1391, 1403, 1440, 1464, 1474, 1477, 1494, 1502, 1519, 1656, 1733, 3017, 3031, 3062, 3069, 3083, 3119, 3143, 3155, 3204, 3682
Zero-point energy: 4.659 eV
Entropy at 298.15 K (vibrations below 60 cm^-1 counted as 60): 476.6 J/(mol K)
Rotational constants (GHz): 2.267, 0.339, 0.313